**Effects of one substituent (computed, isolated molecules, 298.15 K, machine-learned potential, ±1.9 kJ/mol)**

Bond dissociation enthalpy

substituent,molecule,product,bond dissociation enthalpy (kJ/mol)
amino,COOCCCCN,COOCC[CH]CN + [H],415
benzyl,COOCCCCCc1ccccc1,COOCC[CH]CCc1ccccc1 + [H],412
methyl,CCCCCOOC,CC[CH]CCOOC + [H],413
H,CCCCOOC,C[CH]CCOOC + [H],412
hydroxy,COOCCCCO,COOCC[CH]CO + [H],413
nitro,COOCCCC[N+](=O)[O-],COOCC[CH]C[N+](=O)[O-] + [H],412
mercapto,COOCCCCS,COOCC[CH]CS + [H],408
acetyl,COOCCCCC(C)=O,COOCC[CH]CC(C)=O + [H],412

substituent,molecule,product,bond dissociation enthalpy (kJ/mol)
fluoro,CC(=O)CC(N)CF,CC(=O)C[CH]N + [CH2]F,357
methoxy,COCC(N)CC(C)=O,[CH2]OC + CC(=O)C[CH]N,335
benzyl,CC(=O)CC(N)CCc1ccccc1,CC(=O)C[CH]N + [CH2]Cc1ccccc1,347
nitro,CC(=O)CC(N)C[N+](=O)[O-],CC(=O)C[CH]N + [CH2][N+](=O)[O-],352
cyclopropyl,CC(=O)CC(N)CC1CC1,CC(=O)C[CH]N + [CH2]C1CC1,336
methoxycarbonyl,COC(=O)CC(N)CC(C)=O,[CH2]C(=O)OC + CC(=O)C[CH]N,333
dimethylamino,CC(=O)CC(N)CN(C)C,CC(=O)C[CH]N + [CH2]N(C)C,317
H,CC(=O)CC(C)N,CC(=O)C[CH]N + [CH3],349
amino,CC(=O)CC(N)CN,CC(=O)C[CH]N + [CH2]N,319
formyl,CC(=O)CC(N)CC=O,CC(=O)C[CH]N + [CH2]C=O,318
aminomethyl,CC(=O)CC(N)CCN,CC(=O)C[CH]N + [CH2]CN,344
hydroxy,CC(=O)CC(N)CO,CC(=O)C[CH]N + [CH2]O,343
acetamido,CC(=O)CC(N)CNC(C)=O,CC(=O)C[CH]N + [CH2]NC(C)=O,328
chloro,CC(=O)CC(N)CCl,CC(=O)C[CH]N + [CH2]Cl,345
ethyl,CCCC(N)CC(C)=O,[CH2]CC + CC(=O)C[CH]N,344
methylsulfonyl,CC(=O)CC(N)CS(C)(=O)=O,CC(=O)C[CH]N + [CH2]S(C)(=O)=O,364
hydroxymethyl,CC(=O)CC(N)CCO,CC(=O)C[CH]N + [CH2]CO,350
isopropyl,CC(=O)CC(N)CC(C)C,CC(=O)C[CH]N + [CH2]C(C)C,345
methyl,CCC(N)CC(C)=O,[CH2]C + CC(=O)C[CH]N,343
mercapto,CC(=O)CC(N)CS,CC(=O)C[CH]N + [CH2]S,323
carboxy,CC(=O)CC(N)CC(=O)O,CC(=O)C[CH]N + [CH2]C(=O)O,339
acetyl,CC(=O)CC(N)CC(C)=O,[CH2]C(C)=O + CC(=O)C[CH]N,324
ethynyl,C#CCC(N)CC(C)=O,C#C[CH2] + CC(=O)C[CH]N,304
methylthio,CSCC(N)CC(C)=O,[CH2]SC + CC(=O)C[CH]N,319
cyano,CC(=O)CC(N)CC#N,CC(=O)C[CH]N + [CH2]C#N,323
phenyl,CC(=O)CC(N)Cc1ccccc1,CC(=O)C[CH]N + [CH2]c1ccccc1,301
tert-butyl,CC(=O)CC(N)CC(C)(C)C,CC(=O)C[CH]N + [CH2]C(C)(C)C,335
bromo,CC(=O)CC(N)CBr,CC(=O)C[CH]N + [CH2]Br,349
acetoxy,CC(=O)CC(N)COC(C)=O,CC(=O)C[CH]N + [CH2]OC(C)=O,348
trifluoromethyl,CC(=O)CC(N)CC(F)(F)F,CC(=O)C[CH]N + [CH2]C(F)(F)F,357
carbamoyl,CC(=O)CC(N)CC(N)=O,CC(=O)C[CH]N + [CH2]C(N)=O,344
vinyl,C=CCC(N)CC(C)=O,[CH2]C=C + CC(=O)C[CH]N,287

Proton affinity

substituent,molecule,product,proton affinity (kJ/mol)
carboxymethyl,C=CC(CC(=O)O)OC#N,C=CC(CC(=O)O)OC#[NH+],855
methoxycarbonyl,C=CC(OC#N)C(=O)OC,C=CC(OC#[NH+])C(=O)OC,849
chloromethyl,C=CC(CCl)OC#N,C=CC(CCl)OC#[NH+],834
cyanomethyl,C=CC(CC#N)OC#N,C=CC(CC#N)OC#[NH+],818
bromo,C=CC(Br)OC#N,C=CC(Br)OC#[NH+],810
methoxymethyl,C=CC(COC)OC#N,C=CC(COC)OC#[NH+],861
H,C=CCOC#N,C=CCOC#[NH+],824
fluoromethyl,C=CC(CF)OC#N,C=CC(CF)OC#[NH+],834
fluoro,C=CC(F)OC#N,C=CC(F)OC#[NH+],807
carboxy,C=CC(OC#N)C(=O)O,C=CC(OC#[NH+])C(=O)O,836
methylsulfonyl,C=CC(OC#N)S(C)(=O)=O,C=CC(OC#[NH+])S(C)(=O)=O,819
benzyl,C=CC(Cc1ccccc1)OC#N,C=CC(Cc1ccccc1)OC#[NH+],866
difluoromethyl,C=CC(OC#N)C(F)F,C=CC(OC#[NH+])C(F)F,814
trifluoromethyl,C=CC(OC#N)C(F)(F)F,C=CC(OC#[NH+])C(F)(F)F,802
propargyl,C#CCC(C=C)OC#N,C#CCC(C=C)OC#[NH+],837
hydroxymethyl,C=CC(CO)OC#N,C=CC(CO)OC#[NH+],849
formyl,C=CC(C=O)OC#N,C=CC(C=O)OC#[NH+],833
nitro,C=CC(OC#N)[N+](=O)[O-],C=CC(OC#[NH+])[N+](=O)[O-],794
cyano,C=CC(C#N)OC#N,C=CC(C#N)OC#[NH+],794